Computed deprotonation enthalpies (isolated molecules, 298.15 K, from a machine-learned potential, ±1.8 kJ/mol):

**OC1=NOCC1**

| ion formed | atom | deprotonation enthalpy (kJ/mol) |
| --- | --- | --- |
| [O-]C1=NOCC1 | O | 1435 |

**SC1=NOCC1**

| ion formed | atom | deprotonation enthalpy (kJ/mol) |
| --- | --- | --- |
| [S-]C1=NOCC1 | S | 1395 |

**C#CCN1CCCO1**

| ion formed | atom | deprotonation enthalpy (kJ/mol) |
| --- | --- | --- |
| [C-]#CCN1CCCO1 | C | 1559 |

**C#CN1CCCO1**

| ion formed | atom | deprotonation enthalpy (kJ/mol) |
| --- | --- | --- |
| [C-]#CN1CCCO1 | C | 1564 |